Conformers, computed (gas phase, atoms numbered as in the SMILES, hydrogens last, machine-learned potential, ±0.1 kcal/mol):

CCNC(=O)CC(=O)N([C@H](N)CN)S(=O)(=O)c1cc(C)nc(F)n1:

conformer	shape	energy above the lowest (kcal/mol)
1	C1-C2-N3-C4 144°; C2-N3-C4-O5 2°; N3-C4-C6-C7 36°; C4-C6-C7-O8 -74°; C6-C7-N9-C10 179°; hydrogen bond N3-H···O8 2.12 Å; hydrogen bond N11-H···O15 2.21 Å; hydrogen bond N13-H···N24 2.27 Å	0.00
2	C1-C2-N3-C4 135°; C2-N3-C4-O5 0°; N3-C4-C6-C7 1°; C4-C6-C7-O8 0°; C6-C7-N9-C10 7°; hydrogen bond N3-H···O8 1.89 Å; hydrogen bond N11-H···O15 2.16 Å	6.07
3	C1-C2-N3-C4 -81°; C2-N3-C4-O5 -10°; N3-C4-C6-C7 -168°; C4-C6-C7-O8 -98°; C6-C7-N9-C10 -174°; hydrogen bond N11-H···O15 2.17 Å	6.61
4	C1-C2-N3-C4 -161°; C2-N3-C4-O5 5°; N3-C4-C6-C7 -29°; C4-C6-C7-O8 80°; C6-C7-N9-C10 -178°; hydrogen bond N3-H···O8 2.20 Å; hydrogen bond N11-H···O16 2.03 Å	7.20
5	C1-C2-N3-C4 -177°; C2-N3-C4-O5 -167°; N3-C4-C6-C7 -168°; C4-C6-C7-O8 -99°; C6-C7-N9-C10 -175°; hydrogen bond N11-H···O15 2.18 Å	8.97

COC(=O)C[C@H](C)OC(=O)CCC#N:

conformer	shape	energy above the lowest (kcal/mol)
1	C1-O2-C3-O4 1°; O2-C3-C5-C6 75°; C3-C5-C6-C7 177°; C5-C6-O8-C9 -156°; C6-O8-C9-O10 -5°	0.00
2	C1-O2-C3-O4 0°; O2-C3-C5-C6 -163°; C3-C5-C6-C7 -177°; C5-C6-O8-C9 -153°; C6-O8-C9-O10 -4°	0.37
3	C1-O2-C3-O4 -1°; O2-C3-C5-C6 175°; C3-C5-C6-C7 -72°; C5-C6-O8-C9 -79°; C6-O8-C9-O10 1°	0.50
4	C1-O2-C3-O4 0°; O2-C3-C5-C6 -169°; C3-C5-C6-C7 -178°; C5-C6-O8-C9 -147°; C6-O8-C9-O10 -10°	0.64
5	C1-O2-C3-O4 1°; O2-C3-C5-C6 96°; C3-C5-C6-C7 68°; C5-C6-O8-C9 -73°; C6-O8-C9-O10 -5°	0.69

CC(C)(C)CN(C=O)C[C@H]1CO1:

conformer	shape	energy above the lowest (kcal/mol)
1	C1-C2-C5-N6 -178°; C2-C5-N6-C7 -97°; C5-N6-C7-O8 -173°; C5-N6-C9-C10 81°; N6-C9-C10-C11 -147°	0.00
2	C1-C2-C5-N6 178°; C2-C5-N6-C7 91°; C5-N6-C7-O8 178°; C5-N6-C9-C10 -87°; N6-C9-C10-C11 -25°	0.10
3	C1-C2-C5-N6 63°; C2-C5-N6-C7 -97°; C5-N6-C7-O8 5°; C5-N6-C9-C10 67°; N6-C9-C10-C11 -153°	0.88
4	C1-C2-C5-N6 -58°; C2-C5-N6-C7 -94°; C5-N6-C7-O8 -177°; C5-N6-C9-C10 90°; N6-C9-C10-C11 97°	1.14
5	C1-C2-C5-N6 -63°; C2-C5-N6-C7 96°; C5-N6-C7-O8 174°; C5-N6-C9-C10 -84°; N6-C9-C10-C11 97°	1.50

CN(C)[C@H]1C[C@H](NO)[C@H]1N:

conformer	shape	energy above the lowest (kcal/mol)
1	C1-N2-C4-C5 64°; C5-C6-N7-O8 -180°; C6-N7-O8-H22 125°; C6-C9-N10-H24 -50°	0.00
2	C1-N2-C4-C5 61°; C5-C6-N7-O8 -61°; C6-N7-O8-H22 126°; C6-C9-N10-H24 77°	1.22
3	C1-N2-C4-C5 58°; C5-C6-N7-O8 81°; C6-N7-O8-H22 -126°; C6-C9-N10-H24 121°; hydrogen bond N10-H···N2 2.24 Å	1.22
4	C1-N2-C4-C5 -180°; C5-C6-N7-O8 -160°; C6-N7-O8-H22 -122°; C6-C9-N10-H24 -112°; hydrogen bond N10-H···N2 2.27 Å	1.52
5	C1-N2-C4-C5 -178°; C5-C6-N7-O8 -41°; C6-N7-O8-H22 -128°; C6-C9-N10-H24 -164°	1.76